Distorted molecules: computed positions (Å) and forces (eV/Å, ±0.009); atoms in the order of the SMILES, hydrogens last

CC#C[C@H]1C[C@H]1/C=C/C

Energy above the relaxed shape: 1.197 eV

atom	x (Å)	y (Å)	z (Å)	Fx (eV/Å)	Fy (eV/Å)	Fz (eV/Å)
C1	-0.646	-1.957	3.059	-3.456	-1.492	3.703
C2	0.070	-1.608	1.931	5.169	1.417	-6.395
C3	0.869	-1.376	0.958	-4.323	-0.902	4.345
C4	1.589	-1.008	-0.220	1.927	-0.956	0.715
C5	1.138	-1.391	-1.599	-0.562	0.595	0.205
C6	1.178	0.067	-1.146	-0.096	0.196	-0.682
C7	-0.071	0.775	-0.876	-1.947	-4.849	1.168
C8	-0.295	1.977	-1.200	-1.304	7.137	-0.457
C9	-1.595	2.871	-0.897	1.410	-2.400	-0.340
H10	-0.088	-1.869	4.029	-0.390	0.353	-0.912
H11	-1.649	-1.398	3.152	1.606	-0.373	-0.041
H12	-1.027	-3.030	3.113	0.734	1.014	-0.567
H13	2.665	-1.085	-0.026	-0.296	0.094	-0.347
H14	0.158	-1.832	-1.666	-0.133	-0.025	0.015
H15	1.830	-1.722	-2.344	0.411	-0.078	-0.042
H16	1.966	0.694	-1.576	-0.249	-0.319	0.271
H17	-0.994	0.179	-0.470	2.021	0.839	-0.513
H18	0.502	2.649	-1.603	-0.418	-0.911	0.166
H19	-1.368	3.664	-0.166	-0.119	-0.188	-0.716
H20	-2.359	2.205	-0.489	0.008	0.135	0.193
H21	-1.963	3.173	-1.875	0.006	0.713	0.233

CC[C@](O)(C#N)NC(C)=O

Energy above the relaxed shape: 0.162 eV

atom	x (Å)	y (Å)	z (Å)	Fx (eV/Å)	Fy (eV/Å)	Fz (eV/Å)
C1	1.313	-2.666	-0.051	-1.032	-0.741	-2.041
C2	0.463	-1.581	0.590	-0.038	-0.024	-0.117
C3	0.270	-0.369	-0.314	-0.006	-0.029	0.001
O4	-0.363	-0.790	-1.481	0.006	0.039	0.015
C5	1.600	0.231	-0.633	-0.059	-0.023	-0.003
N6	2.655	0.657	-0.836	0.058	0.022	-0.007
N7	-0.521	0.624	0.392	0.004	0.017	-0.049
C8	-0.979	1.733	-0.250	-0.006	-0.006	0.069
C9	-1.711	2.741	0.592	-0.001	0.003	-0.023
O10	-0.792	1.890	-1.447	0.006	0.002	-0.039
H11	0.820	-3.034	-1.076	1.112	0.828	2.308
H12	2.316	-2.301	-0.263	-0.011	-0.016	-0.087
H13	1.396	-3.518	0.619	-0.041	-0.035	-0.072
H14	0.915	-1.241	1.524	0.024	-0.013	-0.002
H15	-0.538	-1.955	0.807	-0.006	-0.004	0.006
H16	-0.549	0.019	-1.984	-0.002	-0.008	0.007
H17	-0.677	0.505	1.375	-0.008	-0.002	0.023
H18	-1.917	2.384	1.598	-0.003	-0.003	0.004
H19	-2.643	2.997	0.094	0.008	-0.001	0.008
H20	-1.102	3.641	0.649	-0.002	-0.006	0.001

CC(=O)C[C@H]1C=C(c2ccc(Cl)cc2)C1

Energy above the relaxed shape: 11.049 eV

atom	x (Å)	y (Å)	z (Å)	Fx (eV/Å)	Fy (eV/Å)	Fz (eV/Å)
C1	-4.523	1.674	0.084	5.598	2.025	-6.961
C2	-3.163	1.297	0.698	-25.441	-9.136	10.426
O3	-3.391	0.532	1.678	1.468	0.733	-0.498
C4	-2.138	1.620	0.285	23.918	8.520	-10.167
C5	-0.867	1.205	1.033	-1.493	-6.594	-9.249
C6	-0.542	-0.277	0.848	-2.734	-2.831	1.386
C7	0.698	-0.351	0.337	-0.455	6.657	0.261
C8	1.899	-0.984	-0.164	-9.441	-4.877	3.409
C9	2.908	-0.336	-0.549	4.851	-4.704	-2.399
C10	3.971	-1.152	-1.110	2.414	6.072	-0.863
C11	3.773	-2.410	-1.181	-1.982	-6.180	-0.447
Cl12	5.041	-3.446	-1.772	-0.202	-0.122	-0.062
C13	2.456	-3.105	-0.800	9.262	5.185	-3.065
C14	1.550	-2.507	-0.235	-2.738	8.942	3.450
C15	0.427	1.458	0.447	5.625	-2.156	1.727
H16	-4.598	1.231	-1.013	0.070	0.346	2.226
H17	-4.531	2.737	-0.215	0.393	0.072	0.118
H18	-5.367	1.601	0.540	-4.668	-1.575	3.555
H19	-1.936	1.397	-0.855	-0.690	0.531	1.837
H20	-2.038	2.746	0.366	-0.450	-0.600	-0.690
H21	-0.815	1.574	1.854	-0.448	3.640	10.405
H22	-1.309	-1.104	1.074	1.236	0.903	-0.201
H23	2.942	0.616	-0.574	0.308	6.466	0.071
H24	4.932	-0.622	-1.590	-2.206	-1.471	1.437
H25	2.264	-3.986	-0.837	-0.459	-11.019	-1.447
H26	0.680	-2.894	0.245	-0.496	-0.040	-0.107
H27	1.228	1.849	1.192	-1.431	-0.315	-1.248
H28	0.530	1.912	-0.450	0.190	1.527	-2.906